Calculated bond dissociation enthalpy by substituent (isolated molecules, 298.15 K, from a machine-learned potential, ±0.018 eV):

{"substituent": "vinyl", "molecule": "C=CCOCBr", "product": "C=C[CH]OCBr + [H]", "bond_dissociation_enthalpy_ev": 3.608}
{"substituent": "formyl", "molecule": "O=CCOCBr", "product": "O=C[CH]OCBr + [H]", "bond_dissociation_enthalpy_ev": 3.741}
{"substituent": "phenyl", "molecule": "BrCOCc1ccccc1", "product": "BrCO[CH]c1ccccc1 + [H]", "bond_dissociation_enthalpy_ev": 3.742}
{"substituent": "4-aminophenyl", "molecule": "Nc1ccc(COCBr)cc1", "product": "Nc1ccc([CH]OCBr)cc1 + [H]", "bond_dissociation_enthalpy_ev": 3.759}
{"substituent": "ethynyl", "molecule": "C#CCOCBr", "product": "C#C[CH]OCBr + [H]", "bond_dissociation_enthalpy_ev": 3.771}
{"substituent": "acetyl", "molecule": "CC(=O)COCBr", "product": "CC(=O)[CH]OCBr + [H]", "bond_dissociation_enthalpy_ev": 3.788}
{"substituent": "cyano", "molecule": "N#CCOCBr", "product": "N#C[CH]OCBr + [H]", "bond_dissociation_enthalpy_ev": 3.931}
{"substituent": "carboxy", "molecule": "O=C(O)COCBr", "product": "O=C(O)[CH]OCBr + [H]", "bond_dissociation_enthalpy_ev": 3.954}
{"substituent": "methoxycarbonyl", "molecule": "COC(=O)COCBr", "product": "COC(=O)[CH]OCBr + [H]", "bond_dissociation_enthalpy_ev": 3.967}
{"substituent": "carbamoyl", "molecule": "NC(=O)COCBr", "product": "NC(=O)[CH]OCBr + [H]", "bond_dissociation_enthalpy_ev": 3.974}
{"substituent": "mercapto", "molecule": "SCOCBr", "product": "S[CH]OCBr + [H]", "bond_dissociation_enthalpy_ev": 4.116}
{"substituent": "methylthio", "molecule": "CSCOCBr", "product": "CS[CH]OCBr + [H]", "bond_dissociation_enthalpy_ev": 4.130}
{"substituent": "cyclopropyl", "molecule": "BrCOCC1CC1", "product": "BrCO[CH]C1CC1 + [H]", "bond_dissociation_enthalpy_ev": 4.146}
{"substituent": "fluoromethyl", "molecule": "FCCOCBr", "product": "FC[CH]OCBr + [H]", "bond_dissociation_enthalpy_ev": 4.185}
{"substituent": "amino", "molecule": "NCOCBr", "product": "N[CH]OCBr + [H]", "bond_dissociation_enthalpy_ev": 4.189}
{"substituent": "nitro", "molecule": "O=[N+]([O-])COCBr", "product": "O=[N+]([O-])[CH]OCBr + [H]", "bond_dissociation_enthalpy_ev": 4.191}
{"substituent": "methyl", "molecule": "CCOCBr", "product": "C[CH]OCBr + [H]", "bond_dissociation_enthalpy_ev": 4.195}
{"substituent": "dimethylamino", "molecule": "CN(C)COCBr", "product": "CN(C)[CH]OCBr + [H]", "bond_dissociation_enthalpy_ev": 4.198}
{"substituent": "acetamido", "molecule": "CC(=O)NCOCBr", "product": "CC(=O)N[CH]OCBr + [H]", "bond_dissociation_enthalpy_ev": 4.204}
{"substituent": "ethyl", "molecule": "CCCOCBr", "product": "CC[CH]OCBr + [H]", "bond_dissociation_enthalpy_ev": 4.207}
{"substituent": "benzyl", "molecule": "BrCOCCc1ccccc1", "product": "BrCO[CH]Cc1ccccc1 + [H]", "bond_dissociation_enthalpy_ev": 4.214}
{"substituent": "isopropyl", "molecule": "CC(C)COCBr", "product": "CC(C)[CH]OCBr + [H]", "bond_dissociation_enthalpy_ev": 4.217}
{"substituent": "tert-butyl", "molecule": "CC(C)(C)COCBr", "product": "CC(C)(C)[CH]OCBr + [H]", "bond_dissociation_enthalpy_ev": 4.232}
{"substituent": "aminomethyl", "molecule": "NCCOCBr", "product": "NC[CH]OCBr + [H]", "bond_dissociation_enthalpy_ev": 4.241}
{"substituent": "hydroxymethyl", "molecule": "OCCOCBr", "product": "OC[CH]OCBr + [H]", "bond_dissociation_enthalpy_ev": 4.248}
{"substituent": "chloro", "molecule": "ClCOCBr", "product": "Cl[CH]OCBr + [H]", "bond_dissociation_enthalpy_ev": 4.254}
{"substituent": "hydroxy", "molecule": "OCOCBr", "product": "O[CH]OCBr + [H]", "bond_dissociation_enthalpy_ev": 4.255}
{"substituent": "H", "molecule": "COCBr", "product": "[CH2]OCBr + [H]", "bond_dissociation_enthalpy_ev": 4.266}
{"substituent": "methoxy", "molecule": "COCOCBr", "product": "CO[CH]OCBr + [H]", "bond_dissociation_enthalpy_ev": 4.267}
{"substituent": "trifluoromethyl", "molecule": "FC(F)(F)COCBr", "product": "FC(F)(F)[CH]OCBr + [H]", "bond_dissociation_enthalpy_ev": 4.269}
{"substituent": "bromo", "molecule": "BrCOCBr", "product": "Br[CH]OCBr + [H]", "bond_dissociation_enthalpy_ev": 4.278}
{"substituent": "methylsulfonyl", "molecule": "CS(=O)(=O)COCBr", "product": "CS(=O)(=O)[CH]OCBr + [H]", "bond_dissociation_enthalpy_ev": 4.286}
{"substituent": "acetoxy", "molecule": "CC(=O)OCOCBr", "product": "CC(=O)O[CH]OCBr + [H]", "bond_dissociation_enthalpy_ev": 4.322}
{"substituent": "fluoro", "molecule": "FCOCBr", "product": "F[CH]OCBr + [H]", "bond_dissociation_enthalpy_ev": 4.377}